# Deprotonation enthalpies, computed (isolated molecules, 298.15 K, machine-learned potential, ±0.5 kcal/mol)

## C=CNCC1CCSC1

ion formed	atom	deprotonation enthalpy (kcal/mol)
C=C[N-]CC1CCSC1	N	363.3

## CC(C)CC(O)CCN

ion formed	atom	deprotonation enthalpy (kcal/mol)
CC(C)CC([O-])CCN	O	366.3